## Conformers of OBCC1CC1, computed (isolated molecules, atoms numbered as in the SMILES, hydrogens last, from a machine-learned potential, ±0.4 kJ/mol)

conformer: shape, ΔE (kJ/mol)
1: H7-O1-B2-C3 0°; O1-B2-C3-C4 -11°; B2-C3-C4-C5 147°, 0.00
2: H7-O1-B2-C3 -179°; O1-B2-C3-C4 124°; B2-C3-C4-C5 -156°, 6.49
3: H7-O1-B2-C3 180°; O1-B2-C3-C4 127°; B2-C3-C4-C5 81°, 7.21
4: H7-O1-B2-C3 1°; O1-B2-C3-C4 -136°; B2-C3-C4-C5 -153°, 9.39
5: H7-O1-B2-C3 -178°; O1-B2-C3-C4 -165°; B2-C3-C4-C5 33°, 9.46